Calculated bond strengths (isolated molecules, 298.15 K, some bonds left out, from a machine-learned potential, ±0.02 eV):

CC(=O)CC(O)C#N

bond: radicals formed, bond dissociation enthalpy (eV)
C-C: CC(=O)C[CH]O + [C]#N, 4.863
O-H: CC(=O)CC([O])C#N + [H], 4.755
C-H: [CH2]C(=O)CC(O)C#N + [H], 4.181
C-H: CC(=O)[CH]C(O)C#N + [H], 4.164
C-C: [CH3] + N#CC(O)C[C]=O, 3.789
C-C: C[C]=O + [CH2]C(O)C#N, 3.761
C-O: CC(=O)C[CH]C#N + [OH], 3.743
C-H: CC(=O)C[C](O)C#N + [H], 3.712
C-C: [CH2]C(C)=O + N#C[CH]O, 3.217

C=CC(OCC=CC(F)F)C(N)=O

N-H: C=CC(OCC=CC(F)F)C([NH])=O + [H], 5.017
C-H: [CH]=CC(OCC=CC(F)F)C(N)=O + [H], 4.860
C-H: C=CC(OCC=[C]C(F)F)C(N)=O + [H], 4.859
C-H: C=[C]C(OCC=CC(F)F)C(N)=O + [H], 4.811
C-H: C=CC(OC[C]=CC(F)F)C(N)=O + [H], 4.805
C-C: [CH]=CCOC(C=C)C(N)=O + F[CH]F, 4.586
C-F: C=CC(OCC=C[CH]F)C(N)=O + [F], 4.562
C-N: C=CC([C]=O)OCC=CC(F)F + [NH2], 4.386
C-C: [CH2]OC(C=C)C(N)=O + [CH]=CC(F)F, 4.297
C-C: [CH]=C + NC(=O)[CH]OCC=CC(F)F, 3.958
C-H: C=CC(OCC=C[C](F)F)C(N)=O + [H], 3.941
C-H: C=CC(O[CH]C=CC(F)F)C(N)=O + [H], 3.471
C-H: C=C[C](OCC=CC(F)F)C(N)=O + [H], 3.462
C-O: C=CC([O])C(N)=O + [CH2]C=CC(F)F, 3.066
C-C: C=C[CH]OCC=CC(F)F + N[C]=O, 3.032
C-O: C=C[CH]C(N)=O + [O]CC=CC(F)F, 3.014

CC(C)C=CCC(C)C

C-H: CC(C)[C]=CCC(C)C + [H], 4.707
C-H: CC(C)C=[C]CC(C)C + [H], 4.686
C-H: [CH2]C(C)C=CCC(C)C + [H], 4.441
C-H: [CH2]C(C)CC=CC(C)C + [H], 4.412
C-C: [CH]=CC(C)C + [CH2]C(C)C, 4.386
C-C: C[CH]C + [CH]=CCC(C)C, 4.310
C-H: C[C](C)CC=CC(C)C + [H], 4.217
C-C: C[CH]CC=CC(C)C + [CH3], 3.855
C-H: CC(C)[CH]C=CC(C)C + [H], 3.729
C-H: C[C](C)C=CCC(C)C + [H], 3.626
C-C: [CH3] + C[CH]C=CCC(C)C, 3.228
C-C: [CH2]C=CC(C)C + C[CH]C, 3.193

CSc1cccc2ccc(N)cc12

C-H: CSc1cccc2ccc(N)[c]c12 + [H], 4.934
C-H: CSc1cccc2c[c]c(N)cc12 + [H], 4.908
C-H: CSc1[c]ccc2ccc(N)cc12 + [H], 4.900
C-H: CSc1cccc2[c]cc(N)cc12 + [H], 4.899
C-H: CSc1c[c]cc2ccc(N)cc12 + [H], 4.897
C-H: CSc1cc[c]c2ccc(N)cc12 + [H], 4.897
C-N: CSc1cccc2cc[c]cc12 + [NH2], 4.546
C-H: [CH2]Sc1cccc2ccc(N)cc12 + [H], 4.087
N-H: CSc1cccc2ccc([NH])cc12 + [H], 3.904
C-S: C[S] + Nc1ccc2ccc[c]c2c1, 3.754
C-S: [CH3] + Nc1ccc2cccc([S])c2c1, 2.776

CC(=O)C1CCN(S)C(=O)C1

C-H: CC(=O)C1[CH]CN(S)C(=O)C1 + [H], 4.367
C-H: [CH2]C(=O)C1CCN(S)C(=O)C1 + [H], 4.161
C-H: CC(=O)C1[CH]C(=O)N(S)CC1 + [H], 4.032
C-H: CC(=O)C1C[CH]N(S)C(=O)C1 + [H], 3.986
C-H: CC(=O)[C]1CCN(S)C(=O)C1 + [H], 3.856
C-C: [CH3] + O=[C]C1CCN(S)C(=O)C1, 3.688
C-C: C[C]=O + O=C1C[CH]CCN1S, 3.542
S-H: CC(=O)C1CCN([S])C(=O)C1 + [H], 3.296
N-S: CC(=O)C1CC[N]C(=O)C1 + [SH], 2.969

CSCC(=O)Br

C-H: [CH2]SCC(=O)Br + [H], 4.124
C-H: CS[CH]C(=O)Br + [H], 3.600
C-S: [CH3] + O=C(Br)C[S], 3.278
C-Br: CSC[C]=O + [Br], 2.975
C-S: C[S] + [CH2]C(=O)Br, 2.925

c1ccc(CC2CCNC2)cc1

C-H: [c]1ccc(CC2CCNC2)cc1 + [H], 4.893
C-H: [c]1cccc(CC2CCNC2)c1 + [H], 4.873
C-H: [c]1ccccc1CC1CCNC1 + [H], 4.869
C-C: [c]1ccccc1 + [CH2]C1CCNC1, 4.481
C-H: [CH]1CNCC1Cc1ccccc1 + [H], 4.236
C-H: c1ccc(C[C]2CCNC2)cc1 + [H], 4.169
N-H: c1ccc(CC2CC[N]C2)cc1 + [H], 3.972
C-H: [CH]1CC(Cc2ccccc2)CN1 + [H], 3.924
C-H: [CH]1NCCC1Cc1ccccc1 + [H], 3.918
C-H: [CH](c1ccccc1)C1CCNC1 + [H], 3.857
C-C: [CH2]c1ccccc1 + [CH]1CCNC1, 3.264

C#CCC(O)CS(C)(=O)=O

C-H: [C]#CCC(O)CS(C)(=O)=O + [H], 5.787
C-C: [C]#C + [CH2]C(O)CS(C)(=O)=O, 5.519
O-H: C#CCC([O])CS(C)(=O)=O + [H], 4.772
C-H: C#CCC(O)CS([CH2])(=O)=O + [H], 4.531
C-H: C#CCC(O)[CH]S(C)(=O)=O + [H], 4.456
C-O: C#CC[CH]CS(C)(=O)=O + [OH], 4.215
C-H: C#CC[C](O)CS(C)(=O)=O + [H], 4.012
C-C: C#CC[CH]O + [CH2]S(C)(=O)=O, 4.002
C-H: C#C[CH]C(O)CS(C)(=O)=O + [H], 3.946
C-S: C#CCC([CH2])O + C[S](=O)=O, 3.233
C-C: C#C[CH2] + CS(=O)(=O)C[CH]O, 3.215
C-S: C#CCC(O)C[S](=O)=O + [CH3], 3.158